## Bond dissociation enthalpies (computed, gas phase, 298.15 K, from a machine-learned potential, ±2 kJ/mol)

### O=CC1COC(=O)C1C1CO1

bond: radicals formed, bond dissociation enthalpy (kJ/mol)
C-C: [CH]=O (formyl radical) + O=C1OC[CH]C1C1CO1, 341
C-C: O=CC1[CH]C(=O)OC1 + [CH]1CO1, 384
C-H: O=[C]C1COC(=O)C1C1CO1 + [H] (hydrogen atom), 377
C-H: O=C[C]1COC(=O)C1C1CO1 + [H] (hydrogen atom), 373
C-H: O=CC1[CH]OC(=O)C1C1CO1 + [H] (hydrogen atom), 408
C-H: O=CC1COC(=O)[C]1C1CO1 + [H] (hydrogen atom), 378
C-H: O=CC1COC(=O)C1[C]1CO1 + [H] (hydrogen atom), 429
C-H: O=CC1COC(=O)C1C1[CH]O1 + [H] (hydrogen atom), 436

### NC[SiH2]Cc1ccc([N+](=O)[O-])cc1

C-N: [NH2] (amino radical) + [CH2][SiH2]Cc1ccc([N+](=O)[O-])cc1, 341
C-Si: [CH2]N + O=[N+]([O-])c1ccc(C[SiH2])cc1, 332
C-Si: NC[SiH2] + [CH2]c1ccc([N+](=O)[O-])cc1, 329
C-C: [CH2][SiH2]CN + O=[N+]([O-])c1cc[c]cc1, 437
N-H: [NH]C[SiH2]Cc1ccc([N+](=O)[O-])cc1 + [H] (hydrogen atom), 402
C-H: N[CH][SiH2]Cc1ccc([N+](=O)[O-])cc1 + [H] (hydrogen atom), 361
Si-H: NC[SiH]Cc1ccc([N+](=O)[O-])cc1 + [H] (hydrogen atom), 388
C-H: NC[SiH2][CH]c1ccc([N+](=O)[O-])cc1 + [H] (hydrogen atom), 378
C-H: NC[SiH2]Cc1[c]cc([N+](=O)[O-])cc1 + [H] (hydrogen atom), 474
C-H: NC[SiH2]Cc1c[c]c([N+](=O)[O-])cc1 + [H] (hydrogen atom), 482
C-N: NC[SiH2]Cc1cc[c]cc1 + O=[N+][O-], 314

### C#Cc1cccc2cc(C(=O)O)[nH]c12

C-C: [C]#C + O=C(O)c1cc2ccc[c]c2[nH]1, 596
C-C: C#Cc1cccc2c[c][nH]c12 + O=[C]O, 483
C-O: C#Cc1cccc2cc([C]=O)[nH]c12 + [OH] (hydroxyl radical), 461
C-H: [C]#Cc1cccc2cc(C(=O)O)[nH]c12 + [H] (hydrogen atom), 536
C-H: C#Cc1[c]ccc2cc(C(=O)O)[nH]c12 + [H] (hydrogen atom), 478
C-H: C#Cc1c[c]cc2cc(C(=O)O)[nH]c12 + [H] (hydrogen atom), 475
C-H: C#Cc1cc[c]c2cc(C(=O)O)[nH]c12 + [H] (hydrogen atom), 475
C-H: C#Cc1cccc2[c]c(C(=O)O)[nH]c12 + [H] (hydrogen atom), 506
O-H: C#Cc1cccc2cc(C([O])=O)[nH]c12 + [H] (hydrogen atom), 467
N-H: C#Cc1cccc2c1[N]C(C(=O)O)=C2 + [H] (hydrogen atom), 405

### CSc1ccc([N+](=O)[O-])o1

C-S: [CH3] (methyl radical) + O=[N+]([O-])c1ccc([S])o1, 261
C-S: C[S] + O=[N+]([O-])c1cc[c]o1, 394
C-H: [CH2]Sc1ccc([N+](=O)[O-])o1 + [H] (hydrogen atom), 399
C-H: CSc1[c]cc([N+](=O)[O-])o1 + [H] (hydrogen atom), 505
C-H: CSc1c[c]c([N+](=O)[O-])o1 + [H] (hydrogen atom), 510
C-N: CSc1cc[c]o1 + O=[N+][O-], 311